Vibrations, calculated (gas phase, harmonic)

O/N=C/N[C@@H]1C[C@@](F)(Br)Cc2ncnnc21, C8H9BrFN5O:

Frequencies (harmonic, cm-1): 31, 56, 70, 98, 125, 178, 202, 231, 248, 279, 291, 305, 325, 361, 374, 408, 427, 436, 510, 526, 542, 598, 616, 645, 649, 738, 783, 830, 904, 920, 942, 962, 977, 1002, 1011, 1064, 1086, 1102, 1125, 1142, 1179, 1209, 1238, 1256, 1268, 1277, 1295, 1317, 1336, 1374, 1383, 1391, 1446, 1458, 1468, 1497, 1520, 1577, 1588, 1715, 3004, 3040, 3048, 3132, 3146, 3156, 3213, 3560, 3858
Zero-point energy: 4.964 eV
Entropy at 298.15 K (vibrations below 60 cm^-1 counted as 60): 502.3 J/(mol K)
Rotational constants (GHz): 0.439, 0.372, 0.238

O/N=C\N[C@@H]1C[C@@](F)(Br)Cc2ncnnc21, C8H9BrFN5O:

Frequencies (harmonic, cm-1): 38, 49, 63, 89, 110, 152, 183, 206, 229, 289, 296, 330, 342, 355, 364, 392, 446, 490, 532, 559, 599, 604, 652, 676, 722, 762, 796, 844, 883, 896, 910, 916, 950, 967, 977, 1017, 1065, 1082, 1121, 1153, 1196, 1223, 1245, 1255, 1282, 1284, 1314, 1321, 1329, 1355, 1374, 1387, 1389, 1453, 1463, 1476, 1498, 1569, 1588, 1728, 3067, 3070, 3078, 3130, 3135, 3212, 3221, 3597, 3864
Zero-point energy: 4.972 eV
Entropy at 298.15 K (vibrations below 60 cm^-1 counted as 60): 506.0 J/(mol K)
Rotational constants (GHz): 0.560, 0.285, 0.211

O/N=C/N[C@@H]1C[C@@H](NO)NCC[C@@H]1Cc1ccc2ncsc2c1, C15H21N5O2S:

Frequencies (harmonic, cm-1): 21, 27, 39, 45, 63, 80, 103, 134, 153, 171, 183, 202, 214, 245, 256, 267, 278, 288, 297, 317, 322, 354, 362, 385, 419, 436, 442, 495, 515, 530, 538, 548, 559, 580, 607, 629, 672, 712, 722, 731, 748, 759, 787, 800, 834, 844, 861, 864, 884, 892, 908, 927, 941, 948, 964, 981, 992, 1016, 1032, 1044, 1057, 1067, 1074, 1088, 1116, 1145, 1155, 1184, 1192, 1220, 1236, 1238, 1243, 1257, 1268, 1282, 1290, 1299, 1312, 1324, 1327, 1339, 1342, 1349, 1361, 1373, 1379, 1390, 1399, 1411, 1430, 1438, 1444, 1476, 1483, 1488, 1490, 1497, 1501, 1506, 1516, 1518, 1599, 1648, 1713, 3003, 3005, 3020, 3028, 3034, 3036, 3045, 3066, 3080, 3083, 3088, 3137, 3176, 3180, 3210, 3220, 3456, 3544, 3557, 3839, 3856
Zero-point energy: 9.924 eV
Entropy at 298.15 K (vibrations below 60 cm^-1 counted as 60): 631.3 J/(mol K)
Rotational constants (GHz): 0.352, 0.130, 0.108

O/N=C/N[C@@H]1C[C@H](NO)NCC[C@@H]1Cc1ccc2ncsc2c1, C15H21N5O2S:

Frequencies (harmonic, cm-1): 15, 23, 35, 47, 66, 90, 112, 135, 147, 157, 165, 192, 201, 221, 256, 273, 286, 292, 300, 310, 324, 360, 382, 394, 413, 429, 454, 492, 497, 506, 528, 532, 544, 555, 636, 648, 673, 707, 717, 718, 756, 793, 799, 822, 835, 846, 860, 871, 880, 889, 918, 926, 934, 943, 965, 980, 982, 992, 1013, 1049, 1069, 1072, 1078, 1099, 1116, 1141, 1148, 1177, 1204, 1216, 1219, 1222, 1243, 1253, 1266, 1289, 1293, 1299, 1309, 1319, 1325, 1341, 1345, 1356, 1369, 1377, 1382, 1396, 1406, 1413, 1425, 1443, 1444, 1469, 1484, 1487, 1488, 1494, 1505, 1506, 1516, 1535, 1599, 1649, 1707, 2979, 2985, 3009, 3022, 3036, 3048, 3067, 3083, 3085, 3087, 3098, 3134, 3175, 3183, 3210, 3219, 3481, 3545, 3553, 3842, 3855
Zero-point energy: 9.924 eV
Entropy at 298.15 K (vibrations below 60 cm^-1 counted as 60): 631.7 J/(mol K)
Rotational constants (GHz): 0.403, 0.126, 0.110